## Computed conformers (isolated molecules, atoms numbered as in the SMILES, hydrogens last, from a machine-learned potential, ±0.1 kcal/mol)

### C[Si](C)(C)C[C@@H](F)CCl

{"conformer": "1", "shape": "C1-Si2-C5-C6 43°; Si2-C5-C6-F7 52°; C5-C6-C8-Cl9 67°", "relative_energy_kcal_per_mol": 0.00}
{"conformer": "2", "shape": "C1-Si2-C5-C6 43°; Si2-C5-C6-F7 49°; C5-C6-C8-Cl9 175°", "relative_energy_kcal_per_mol": 0.33}
{"conformer": "3", "shape": "C1-Si2-C5-C6 77°; Si2-C5-C6-F7 175°; C5-C6-C8-Cl9 -53°", "relative_energy_kcal_per_mol": 0.65}
{"conformer": "4", "shape": "C1-Si2-C5-C6 161°; Si2-C5-C6-F7 50°; C5-C6-C8-Cl9 -57°", "relative_energy_kcal_per_mol": 0.65}
{"conformer": "5", "shape": "C1-Si2-C5-C6 -62°; Si2-C5-C6-F7 158°; C5-C6-C8-Cl9 171°", "relative_energy_kcal_per_mol": 1.35}

### O=CCC(=S)Cc1ccccc1

{"conformer": "1", "shape": "O1-C2-C3-C4 138°; C2-C3-C4-S5 78°; C3-C4-C6-C7 60°; C4-C6-C7-C8 71°", "relative_energy_kcal_per_mol": 0.00}
{"conformer": "2", "shape": "O1-C2-C3-C4 -4°; C2-C3-C4-S5 -121°; C3-C4-C6-C7 49°; C4-C6-C7-C8 69°", "relative_energy_kcal_per_mol": 0.01}
{"conformer": "3", "shape": "O1-C2-C3-C4 96°; C2-C3-C4-S5 96°; C3-C4-C6-C7 -70°; C4-C6-C7-C8 -76°", "relative_energy_kcal_per_mol": 0.16}

### O=C(/C=C/Cl)CCl

{"conformer": "1", "shape": "O1-C2-C3-C4 -2°; O1-C2-C6-Cl7 131°", "relative_energy_kcal_per_mol": 0.00}
{"conformer": "2", "shape": "O1-C2-C3-C4 177°; O1-C2-C6-Cl7 113°", "relative_energy_kcal_per_mol": 0.65}
{"conformer": "3", "shape": "O1-C2-C3-C4 -179°; O1-C2-C6-Cl7 1°", "relative_energy_kcal_per_mol": 1.82}

### CS(=O)(=O)CC(=O)n1nc(NN)nc1C(=O)CF

{"conformer": "1", "shape": "C1-S2-C5-C6 -71°; S2-C5-C6-O7 80°; C5-C6-N8-N9 2°; N9-C10-N11-N12 18°; C10-N11-N12-H25 -82°", "relative_energy_kcal_per_mol": 0.00}
{"conformer": "2", "shape": "C1-S2-C5-C6 61°; S2-C5-C6-O7 -88°; C5-C6-N8-N9 10°; N9-C10-N11-N12 14°; C10-N11-N12-H25 -81°", "relative_energy_kcal_per_mol": 0.34}
{"conformer": "3", "shape": "C1-S2-C5-C6 -73°; S2-C5-C6-O7 77°; C5-C6-N8-N9 14°; N9-C10-N11-N12 19°; C10-N11-N12-H25 -83°", "relative_energy_kcal_per_mol": 1.65}
{"conformer": "4", "shape": "C1-S2-C5-C6 62°; S2-C5-C6-O7 -88°; C5-C6-N8-N9 11°; N9-C10-N11-N12 -160°; C10-N11-N12-H25 -80°", "relative_energy_kcal_per_mol": 1.74}
{"conformer": "5", "shape": "C1-S2-C5-C6 -64°; S2-C5-C6-O7 91°; C5-C6-N8-N9 -19°; N9-C10-N11-N12 19°; C10-N11-N12-H25 34°", "relative_energy_kcal_per_mol": 1.82}

### O=C[C@@H](Cc1ccncc1)c1ccccc1

{"conformer": "1", "shape": "O1-C2-C3-C4 -2°; C2-C3-C4-C5 -174°; C3-C4-C5-C6 -94°; C2-C3-C11-C12 -51°", "relative_energy_kcal_per_mol": 0.00}
{"conformer": "2", "shape": "O1-C2-C3-C4 -4°; C2-C3-C4-C5 -173°; C3-C4-C5-C6 89°; C2-C3-C11-C12 130°", "relative_energy_kcal_per_mol": 0.01}
{"conformer": "3", "shape": "O1-C2-C3-C4 12°; C2-C3-C4-C5 76°; C3-C4-C5-C6 90°; C2-C3-C11-C12 -43°", "relative_energy_kcal_per_mol": 0.70}
{"conformer": "4", "shape": "O1-C2-C3-C4 -19°; C2-C3-C4-C5 -71°; C3-C4-C5-C6 97°; C2-C3-C11-C12 121°", "relative_energy_kcal_per_mol": 0.80}
{"conformer": "5", "shape": "O1-C2-C3-C4 -16°; C2-C3-C4-C5 -75°; C3-C4-C5-C6 92°; C2-C3-C11-C12 122°", "relative_energy_kcal_per_mol": 0.81}

### CC(=O)[C@@H]1CCCN(C[C@@]23CCCC[C@@H]2CNCN3)CC1

{"conformer": "1", "shape": "C1-C2-C4-C5 -152°; C7-N8-C9-C10 -123°; N8-C9-C10-C11 173°; C9 on C10 axial; N19 on C10 equatorial; C16 on C15 axial; C9 on C10 equatorial; C11 on C10 axial; C14 on C15 equatorial; hydrogen bond N19-H···N8 2.25 Å", "relative_energy_kcal_per_mol": 0.00}
{"conformer": "2", "shape": "C1-C2-C4-C5 -143°; C7-N8-C9-C10 -105°; N8-C9-C10-C11 174°; C9 on C10 axial; N19 on C10 equatorial; C16 on C15 axial; C9 on C10 equatorial; C11 on C10 axial; C14 on C15 equatorial", "relative_energy_kcal_per_mol": 1.69}
{"conformer": "3", "shape": "C1-C2-C4-C5 -65°; C7-N8-C9-C10 109°; N8-C9-C10-C11 172°; C9 on C10 axial; N19 on C10 equatorial; C16 on C15 axial; C9 on C10 equatorial; C11 on C10 axial; C14 on C15 equatorial; hydrogen bond N19-H···N8 2.25 Å", "relative_energy_kcal_per_mol": 3.28}
{"conformer": "4", "shape": "C1-C2-C4-C5 50°; C7-N8-C9-C10 109°; N8-C9-C10-C11 172°; C9 on C10 axial; N19 on C10 equatorial; C16 on C15 axial; C9 on C10 equatorial; C11 on C10 axial; C14 on C15 equatorial; hydrogen bond N19-H···N8 2.26 Å", "relative_energy_kcal_per_mol": 3.99}
{"conformer": "5", "shape": "C1-C2-C4-C5 -170°; C7-N8-C9-C10 -109°; N8-C9-C10-C11 65°", "relative_energy_kcal_per_mol": 6.71}